Tautomers (calculated, gas phase, 298.15 K, ±1.5 kJ/mol)

tautomer A: tautomer B, ΔH (A to B) (kJ/mol), ΔG (A to B) (kJ/mol)
C=CC1=C(O)OC(Br)C1: C=CC1CC(Br)OC1=O, -71, -70
OC1=C(S)CC(F)O1: O=C1OC(F)CC1S, -79, -79
OC1OC(F)C=C1S: O=C1OC(F)CC1S, -88, -87
OC1OC(F)CC1=S: O=C1OC(F)CC1S, -94, -96